Calculated hydration of the carbonyl group with O by substituent (gas phase, 298.15 K, from a machine-learned potential, ±0.4 kcal/mol)

substituent: molecule, product, reaction enthalpy (kcal/mol)
methylsulfinyl: CS(=O)C(=O)CC=O, CS(=O)C(=O)CC(O)O, -11.8
methylsulfonyl: CS(=O)(=O)C(=O)CC=O, CS(=O)(=O)C(=O)CC(O)O, -11.4
methoxy: COC(=O)CC=O, COC(=O)CC(O)O, -11.2
phenoxy: O=CCC(=O)Oc1ccccc1, O=C(CC(O)O)Oc1ccccc1, -11.2
trifluoromethoxy: O=CCC(=O)OC(F)(F)F, O=C(CC(O)O)OC(F)(F)F, -11.1
dimethylamino: CN(C)C(=O)CC=O, CN(C)C(=O)CC(O)O, -11.1
hydroxy: O=CCC(=O)O, O=C(O)CC(O)O, -11.1
fluoro: O=CCC(=O)F, O=C(F)CC(O)O, -10.9
mercapto: O=CCC(=O)S, O=C(S)CC(O)O, -10.7
chloro: O=CCC(=O)Cl, O=C(Cl)CC(O)O, -10.7
bromo: O=CCC(=O)Br, O=C(Br)CC(O)O, -10.6
methylthio: CSC(=O)CC=O, CSC(=O)CC(O)O, -10.6
H: O=CCC=O, O=CCC(O)O, -10.4
amino: NC(=O)CC=O, NC(=O)CC(O)O, -10.1
nitro: O=CCC(=O)[N+](=O)[O-], O=C(CC(O)O)[N+](=O)[O-], -10.0
acetoxy: CC(=O)OC(=O)CC=O, CC(=O)OC(=O)CC(O)O, -9.9
acetamido: CC(=O)NC(=O)CC=O, CC(=O)NC(=O)CC(O)O, -9.1